## Calculated conformers (gas phase, atoms numbered as in the SMILES, hydrogens last, machine-learned potential, ±0.1 kcal/mol)

### C=C/C=C\C(F)F

{"conformer": "1", "shape": "C1-C2-C3-C4 -180°; C3-C4-C5-F6 122°", "relative_energy_kcal_per_mol": 0.00}
{"conformer": "2", "shape": "C1-C2-C3-C4 41°; C3-C4-C5-F6 145°", "relative_energy_kcal_per_mol": 1.72}
{"conformer": "3", "shape": "C1-C2-C3-C4 45°; C3-C4-C5-F6 171°", "relative_energy_kcal_per_mol": 5.49}
{"conformer": "4", "shape": "C1-C2-C3-C4 39°; C3-C4-C5-F6 37°", "relative_energy_kcal_per_mol": 5.72}

### C=C/C=C/C1CC1

{"conformer": "1", "shape": "C1-C2-C3-C4 -180°; C3-C4-C5-C6 18°", "relative_energy_kcal_per_mol": 0.00}
{"conformer": "2", "shape": "C1-C2-C3-C4 -33°; C3-C4-C5-C6 90°", "relative_energy_kcal_per_mol": 3.25}
{"conformer": "3", "shape": "C1-C2-C3-C4 33°; C3-C4-C5-C6 -30°", "relative_energy_kcal_per_mol": 3.57}

### C=C/C=C/CC

{"conformer": "1", "shape": "C1-C2-C3-C4 180°; C3-C4-C5-C6 118°", "relative_energy_kcal_per_mol": 0.00}
{"conformer": "2", "shape": "C1-C2-C3-C4 -180°; C3-C4-C5-C6 0°", "relative_energy_kcal_per_mol": 0.11}
{"conformer": "3", "shape": "C1-C2-C3-C4 34°; C3-C4-C5-C6 -118°", "relative_energy_kcal_per_mol": 3.01}

### C=C/C=C\CC

{"conformer": "1", "shape": "C1-C2-C3-C4 179°; C3-C4-C5-C6 112°", "relative_energy_kcal_per_mol": 0.00}
{"conformer": "2", "shape": "C1-C2-C3-C4 39°; C3-C4-C5-C6 139°", "relative_energy_kcal_per_mol": 2.91}
{"conformer": "3", "shape": "C1-C2-C3-C4 -42°; C3-C4-C5-C6 108°", "relative_energy_kcal_per_mol": 2.93}
{"conformer": "4", "shape": "C1-C2-C3-C4 180°; C3-C4-C5-C6 -1°", "relative_energy_kcal_per_mol": 3.12}

### C=C/C=C\CC#N

{"conformer": "1", "shape": "C1-C2-C3-C4 180°; C3-C4-C5-C6 119°", "relative_energy_kcal_per_mol": 0.00}
{"conformer": "2", "shape": "C1-C2-C3-C4 -44°; C3-C4-C5-C6 101°", "relative_energy_kcal_per_mol": 1.92}
{"conformer": "3", "shape": "C1-C2-C3-C4 42°; C3-C4-C5-C6 140°", "relative_energy_kcal_per_mol": 2.31}

### C=C/C=C\CC(=O)O

{"conformer": "1", "shape": "C1-C2-C3-C4 180°; C3-C4-C5-C6 145°; C4-C5-C6-O7 9°; C5-C6-O8-H16 -179°", "relative_energy_kcal_per_mol": 0.00}
{"conformer": "2", "shape": "C1-C2-C3-C4 -179°; C3-C4-C5-C6 -101°; C4-C5-C6-O7 112°; C5-C6-O8-H16 178°", "relative_energy_kcal_per_mol": 0.32}
{"conformer": "3", "shape": "C1-C2-C3-C4 41°; C3-C4-C5-C6 -103°; C4-C5-C6-O7 104°; C5-C6-O8-H16 178°", "relative_energy_kcal_per_mol": 1.98}
{"conformer": "4", "shape": "C1-C2-C3-C4 38°; C3-C4-C5-C6 147°; C4-C5-C6-O7 3°; C5-C6-O8-H16 -180°", "relative_energy_kcal_per_mol": 2.33}
{"conformer": "5", "shape": "C1-C2-C3-C4 44°; C3-C4-C5-C6 -112°; C4-C5-C6-O7 -39°; C5-C6-O8-H16 178°", "relative_energy_kcal_per_mol": 3.11}